# Binding of pairs of molecules, calculated (gas phase, best geometry found, against the relaxed molecules far apart, ±0.4 kJ/mol)

pair	energy gained on contact (kJ/mol)	closest contact
N#C[C@@H]1CCO1 with dimethyl sulfide (CSC)	26	N···H 2.61 Å
C=NC(=O)CBr with tetrahydrofuran (C1CCOC1)	29	O···H 2.50 Å
CBOC with furan (c1ccoc1)	12	H···C 2.82 Å